Calculated positions (Å), displacements from the relaxed shape (Å), forces (eV/Å, ±0.009) and work on the way back, half of force times distance (eV), a distorted molecule. Atoms in the order of the SMILES, hydrogens last

# CN(CC(N)=O)C(=O)Cc1ccco1

26
positions, displacements, forces, work
C -1.011 0.817 -1.706 0.061 -0.002 -0.054 -2.816 -3.184 1.897 0.134
N -1.361 -0.090 -0.539 0.111 -0.047 0.014 -2.596 3.343 -1.351 0.232
C -2.541 0.387 0.246 0.056 -0.052 0.007 -1.882 1.165 -0.268 0.084
C -2.132 1.511 1.385 -0.003 0.089 0.078 -0.466 -0.127 -3.547 0.143
N -1.385 0.953 2.328 0.126 0.117 -0.029 -1.779 -5.815 -3.845 0.397
O -2.390 2.694 1.108 -0.094 0.071 -0.085 0.405 -1.701 1.313 0.135
C -0.765 -1.165 -0.206 0.025 -0.049 -0.115 -1.853 -1.773 9.102 0.503
O -1.092 -1.673 1.060 0.005 -0.003 0.098 1.278 1.384 -4.953 0.242
C 0.398 -1.597 -0.874 0.006 0.047 0.017 1.175 -0.866 0.427 0.013
C 1.637 -0.955 -0.505 -0.026 0.031 -0.025 2.591 -2.772 3.938 0.126
C 2.628 -1.316 0.441 0.074 -0.079 -0.072 -1.354 -0.535 0.954 0.063
C 3.633 -0.319 0.356 0.082 -0.106 -0.073 0.811 0.436 2.194 0.070
C 3.284 0.505 -0.618 0.095 -0.076 -0.013 -1.539 2.266 -2.415 0.144
O 2.042 0.059 -1.150 0.005 -0.068 0.025 2.018 4.036 -2.094 0.158
H -0.127 0.470 -2.082 0.039 0.009 0.039 1.699 -0.671 -1.818 0.005
H -0.875 1.714 -1.296 0.011 -0.113 -0.018 0.875 3.699 1.716 0.220
H -1.928 0.920 -2.253 -0.057 0.054 0.139 0.084 -0.437 -1.143 0.094
H -3.143 -0.524 0.667 -0.054 -0.108 -0.028 1.355 1.776 -0.804 0.121
H -3.217 1.055 -0.487 0.064 0.089 -0.066 1.462 -1.750 1.520 0.081
H -1.080 1.466 3.032 -0.009 0.036 -0.004 1.855 2.490 3.938 -0.029
H -1.302 -0.184 2.196 -0.007 -0.036 -0.119 0.120 3.237 0.566 0.092
H 0.595 -2.594 -0.693 0.145 0.106 -0.050 -0.247 -2.216 0.356 0.144
H 0.205 -1.467 -1.853 -0.046 0.081 0.112 -0.090 0.149 -3.672 0.198
H 2.634 -2.025 1.309 0.136 0.022 0.092 -0.497 0.494 -1.445 0.095
H 4.335 -0.007 1.168 -0.084 0.080 0.116 -0.298 -0.901 -1.185 0.092
H 3.595 1.515 -1.021 -0.023 0.055 0.029 -0.310 -1.731 0.620 0.035

Sum of the work: 3.593 eV. Energy above the relaxed shape: 3.691 eV